# Mushroom cut from silver, Ag40, heated, 1.5 ps at each temperature, computed

temperature (K): 300, 700, 1100, 1600, 2200
bonds left from before heating: 100%, 96%, 82%, 64%, 54%
pieces: 1, 1, 1, 1, 1
outcome: bends but holds, bends but holds, rearranges, loses its order, loses its order

Relaxed (Å):
Ag (-3.70, -1.60, 5.74); Ag (-3.41, 0.50, 7.60); Ag (-4.31, 1.04, 4.84); Ag (-2.84, 2.79, 9.32); Ag (-3.96, 3.02, 6.72); Ag (-2.73, -4.12, 6.31); Ag (-2.55, -2.08, 8.19); Ag (-1.36, -0.42, 0.88); Ag (-2.64, -1.41, 3.19); Ag (-1.78, 0.31, 5.25); Ag (-1.72, 0.26, 9.83); Ag (-2.63, 1.28, 2.62); Ag (-2.09, 3.13, 4.57); Ag (-1.23, 2.37, 7.17); Ag (-2.49, 5.27, 6.29); Ag (-0.97, 4.82, 8.55); Ag (-0.32, -3.71, 7.56); Ag (-0.91, -2.33, 5.26); Ag (-0.36, -2.18, 9.85); Ag (0.00, 1.76, 1.93); Ag (0.04, -0.63, 3.23); Ag (-0.41, -0.41, 7.55); Ag (-1.79, 3.85, 1.95); Ag (0.68, 3.99, 3.32); Ag (0.38, 1.82, 4.96); Ag (-0.02, 2.51, 9.73); Ag (1.73, 4.18, 8.16); Ag (0.11, 4.51, 5.95); Ag (1.65, -3.40, 5.61); Ag (1.85, -2.05, 8.06); Ag (2.34, 1.12, 3.32); Ag (1.50, -0.68, 5.53); Ag (1.21, 0.02, 9.83); Ag (1.59, 1.52, 7.47); Ag (2.60, 3.37, 5.37); Ag (2.78, 2.24, 9.92); Ag (3.93, -1.86, 6.25); Ag (3.73, 0.00, 8.37); Ag (3.80, 0.83, 5.67); Ag (4.16, 2.73, 7.61)

* * *

# Snowman cut from diamond, C34H36, heated, 1.5 ps at each temperature

temperature (K)  bonds left from before heating  pieces  outcome
300              100%                            1       holds its shape
700              100%                            1       holds its shape
1100             100%                            1       holds its shape
1600             100%                            1       holds its shape
2200             100%                            1       holds its shape